Isomers (computed, gas phase, 298.15 K)

C8H11NO (±0.5 kcal/mol):

| isomer | relative enthalpy (kcal/mol) |
| --- | --- |
| CC(C)c1ccc(O)nc1 | 0.0 |
| CCc1cccc(N)c1O | 2.2 |
| NC[C@@H](O)c1ccccc1 | 9.9 |
| CC[C@@H]1CC[C@@H](C#N)C1=O | 12.9 |
| C#CCC(=O)/C=C/N(C)C | 66.5 |
| C#CCOC(=N)CCC=C | 72.6 |

C10H9NO4S (±0.3 kcal/mol):

| isomer | relative enthalpy (kcal/mol) |
| --- | --- |
| O=C1OC[C@@H](S)[C@@H]1c1ccc([N+](=O)[O-])cc1 | 0.0 |
| O=C1OC[C@@H](S)[C@H]1c1ccc([N+](=O)[O-])cc1 | 0.9 |

C6H10N2O3 (±0.2 kcal/mol):

| isomer | relative enthalpy (kcal/mol) |
| --- | --- |
| COC(=O)C/N=C/CC(N)=O | 0.0 |
| COC(=O)C/N=C\CC(N)=O | 2.8 |

C6H9F3N2O3 (±0.2 kcal/mol):

| isomer | relative enthalpy (kcal/mol) |
| --- | --- |
| CO/C(CC(N)=O)=N/COC(F)(F)F | 0.0 |
| CO/C(CC(N)=O)=N\COC(F)(F)F | 1.3 |

C11H21NO (±0.2 kcal/mol):

| isomer | relative enthalpy (kcal/mol) |
| --- | --- |
| C=C[C@@H](OC/C=C/CN)C(C)(C)C | 0.0 |
| C=C[C@@H](OC/C=C\CN)C(C)(C)C | 1.4 |

C9H21NO2S (±0.6 kcal/mol):

| isomer | relative enthalpy (kcal/mol) |
| --- | --- |
| CC(C)CS(=O)(=O)NCC(C)(C)C | 0.0 |
| CC(C)CNS(=O)(=O)CC(C)(C)C | 1.4 |

C11H13ClN2O3 (±0.7 kcal/mol):

| isomer | relative enthalpy (kcal/mol) |
| --- | --- |
| N[C@@H](C(=O)NCCC(=O)O)c1ccc(Cl)cc1 | 0.0 |
| C[C@@H](CC(=O)Nc1cccc(Cl)c1)C[N+](=O)[O-] | 70.4 |
| CC(=O)N[C@@H](Cl)CCc1ccc([N+](=O)[O-])cc1 | 70.8 |
| CN(Cc1ccc([N+](=O)[O-])cc1)C(=O)CCCl | 82.1 |

C9H10O2 (±0.2 kcal/mol):

| isomer | relative enthalpy (kcal/mol) |
| --- | --- |
| C#CC[C@@H](C=O)/C=C/[C@H]1CO1 | 0.0 |
| C#CC[C@@H](C=O)/C=C/[C@@H]1CO1 | 0.4 |
| C#CC[C@@H](C=O)/C=C\[C@@H]1CO1 | 1.3 |
| C#CC[C@@H](C=O)/C=C\[C@H]1CO1 | 1.6 |